Conformers (calculated, gas phase, atoms numbered as in the SMILES, hydrogens last, machine-learned potential, ±0.4 kJ/mol):

**C[S@@](=O)[C@H]1C(=O)OC[C@@H]1c1ccco1**

| conformer | shape | relative energy (kJ/mol) |
| --- | --- | --- |
| 1 | C1-S2-C4-C5 166°; C8-C9-C10-C11 114° | 0.0 |
| 2 | C1-S2-C4-C5 80°; C8-C9-C10-C11 123° | 0.4 |
| 3 | C1-S2-C4-C5 79°; C8-C9-C10-C11 -107° | 1.2 |
| 4 | C1-S2-C4-C5 79°; C8-C9-C10-C11 129° | 2.0 |
| 5 | C1-S2-C4-C5 75°; C8-C9-C10-C11 -146° | 2.5 |

**C[S@@](=O)[C@H]1C(=O)OC[C@H]1c1ccco1**

| conformer | shape | relative energy (kJ/mol) |
| --- | --- | --- |
| 1 | C1-S2-C4-C5 69°; C8-C9-C10-C11 -137° | 0.0 |
| 2 | C1-S2-C4-C5 63°; C8-C9-C10-C11 18° | 5.7 |
| 3 | C1-S2-C4-C5 75°; C8-C9-C10-C11 62° | 5.8 |
| 4 | C1-S2-C4-C5 170°; C8-C9-C10-C11 27° | 6.0 |
| 5 | C1-S2-C4-C5 42°; C8-C9-C10-C11 142° | 10.2 |